## Computed conformers of CC(=O)[C@H](NN)C(=O)O (isolated molecules, atoms numbered as in the SMILES, hydrogens last, ±0.004 eV)

conformer	shape	energy above the lowest (eV)
1	C1-C2-C4-N5 173°; C2-C4-N5-N6 137°; C4-N5-N6-H15 -91°; C2-C4-C7-O8 -68°; C4-C7-O9-H17 3°; hydrogen bond N5-H···O3 2.07 Å	0.000
2	C1-C2-C4-N5 171°; C2-C4-N5-N6 146°; C4-N5-N6-H15 80°; C2-C4-C7-O8 -76°; C4-C7-O9-H17 3°	0.015
3	C1-C2-C4-N5 -81°; C2-C4-N5-N6 172°; C4-N5-N6-H15 -156°; C2-C4-C7-O8 110°; C4-C7-O9-H17 178°	0.042
4	C1-C2-C4-N5 -169°; C2-C4-N5-N6 77°; C4-N5-N6-H15 -43°; C2-C4-C7-O8 -41°; C4-C7-O9-H17 -2°	0.054
5	C1-C2-C4-N5 -147°; C2-C4-N5-N6 -163°; C4-N5-N6-H15 -98°; C2-C4-C7-O8 -41°; C4-C7-O9-H17 5°	0.151

17
CC(=O)[C@H](NN)C(=O)O conformer 1, 0.000 eV
C 2.25 -0.65 -0.61
C 1.21 -0.27 0.39
O 1.39 -0.31 1.58
C -0.15 0.22 -0.14
N -1.08 0.39 0.96
N -1.83 1.60 0.82
C -0.72 -0.74 -1.19
O -0.22 -0.88 -2.28
O -1.79 -1.41 -0.78
H 2.32 0.09 -1.41
H 1.98 -1.59 -1.09
H 3.20 -0.76 -0.10
H 0.03 1.16 -0.66
H -0.55 0.36 1.83
H -1.35 2.36 1.29
H -2.72 1.47 1.27
H -1.97 -1.05 0.12

17
CC(=O)[C@H](NN)C(=O)O conformer 2, 0.015 eV
C 2.12 0.76 0.84
C 1.23 -0.36 0.38
O 1.63 -1.49 0.20
C -0.26 -0.06 0.16
N -0.90 -1.18 -0.49
N -2.25 -1.41 -0.11
C -0.43 1.21 -0.68
O -0.27 2.32 -0.24
O -0.75 0.96 -1.95
H 1.63 1.35 1.61
H 2.31 1.43 0.01
H 3.05 0.34 1.20
H -0.68 0.17 1.15
H -0.36 -2.02 -0.32
H -2.84 -0.77 -0.62
H -2.38 -1.23 0.88
H -0.84 -0.01 -2.00

17
CC(=O)[C@H](NN)C(=O)O conformer 3, 0.042 eV
C -1.89 1.47 0.47
C -1.12 0.60 -0.48
O -1.33 0.57 -1.67
C 0.01 -0.23 0.13
N 1.15 0.65 0.27
N 2.18 -0.03 1.01
C 0.30 -1.43 -0.75
O 1.30 -1.57 -1.40
O -0.68 -2.34 -0.69
H -2.50 0.83 1.11
H -1.19 2.00 1.12
H -2.52 2.16 -0.07
H -0.27 -0.58 1.12
H 1.48 0.88 -0.66
H 2.77 0.68 1.42
H 2.74 -0.59 0.37
H -0.45 -3.05 -1.30

17
CC(=O)[C@H](NN)C(=O)O conformer 4, 0.054 eV
C -0.83 0.68 -2.04
C 0.25 0.43 -1.04
O 1.41 0.71 -1.23
C -0.14 -0.19 0.32
N 0.95 -0.14 1.29
N 1.16 1.13 1.89
C -0.64 -1.64 0.17
O -1.36 -2.00 -0.72
O -0.22 -2.44 1.15
H -1.28 -0.27 -2.33
H -0.41 1.19 -2.90
H -1.62 1.28 -1.59
H -0.99 0.37 0.72
H 1.81 -0.35 0.80
H 1.11 1.87 1.20
H 0.44 1.28 2.58
H 0.35 -1.88 1.72